## Calculated geometry (isolated molecules, Å, at the energy minimum)

### CN(/C=C/CF)Cc1ccc(C#N)cc1, C12H13FN2

Rotational constants (GHz): 1.029, 0.269, 0.227

28
C12H13FN2
C 0.27 1.10 -0.47
N 2.86 5.07 -1.43
C -1.38 -1.70 -0.03
C 1.56 3.13 -0.30
C 0.17 1.03 0.92
C 0.79 2.02 1.69
C 1.47 3.07 1.09
H -2.33 -1.18 0.06
H -2.49 -3.98 -2.06
C 2.28 4.20 -0.93
C -1.22 -2.61 -1.01
C 0.85 -1.94 0.88
H 1.40 -1.60 -0.00
H 1.95 3.83 1.69
H -0.28 -3.12 -1.15
H 1.03 2.19 -2.16
H 0.77 -3.03 0.84
N -0.48 -1.37 0.95
H -1.65 0.17 1.63
H -0.19 0.34 -1.09
C -2.33 -2.91 -1.94
H 0.73 1.97 2.77
H -3.26 -2.44 -1.62
C -0.59 -0.08 1.59
H -0.25 -0.17 2.63
H 1.40 -1.66 1.77
F -2.05 -2.42 -3.23
C 0.96 2.14 -1.08

### CN(/C=C\CF)Cc1ccc(C#N)cc1, C12H13FN2

Rotational constants (GHz): 1.043, 0.319, 0.291

28
C12H13FN2
H 0.88 0.33 -2.20
H -0.97 1.69 0.69
N 1.78 0.79 -0.41
F -0.68 3.43 -0.27
C -0.36 -0.46 -0.66
H -1.02 -2.33 2.10
H 0.56 -0.61 1.27
H -3.09 -2.23 -1.65
C -3.07 -3.38 0.75
H -1.50 -0.52 -2.48
C 2.84 -0.17 -0.64
C -1.39 -0.92 -1.48
H 1.36 3.14 1.97
H 0.06 1.56 -1.26
C -0.47 2.64 0.88
H 2.88 1.70 1.04
C 0.58 0.61 -1.18
C 0.97 2.49 1.20
H -0.99 3.15 1.69
C -0.23 -0.97 0.63
C -1.12 -1.93 1.10
C -2.29 -1.87 -1.02
N -3.81 -4.18 1.14
H 3.09 -0.20 -1.70
H 2.54 -1.18 -0.33
H 3.72 0.12 -0.08
C -2.15 -2.38 0.27
C 1.88 1.67 0.64

### C=C(C)/C=N\CF, C5H8FN

Rotational constants (GHz): 6.066, 1.358, 1.221

15
C5H8FN
H -1.68 -0.91 -0.04
H 0.47 2.02 0.52
H -1.21 -1.01 2.15
N 0.16 0.51 1.79
C -0.13 -0.87 2.03
F 0.45 -1.22 3.23
C 0.79 0.76 -1.83
H -1.22 -1.07 -1.82
C -1.04 -0.62 -0.85
C 0.18 0.97 0.60
C -0.07 0.30 -0.69
H 1.84 0.57 -1.62
H 0.26 -1.54 1.27
H 0.69 1.84 -1.97
H 0.52 0.26 -2.76

### OCCNC(=S)NB(O)O, C3H9BN2O3S

Rotational constants (GHz): 1.414, 0.719, 0.515

19
C3H9BN2O3S
C 0.98 0.02 0.71
S 1.28 0.09 2.34
O -2.82 -0.03 0.11
H -1.78 0.42 1.86
H 3.41 1.96 -1.73
H -1.42 -2.16 0.31
H 0.92 0.37 -3.26
B 1.80 0.82 -1.60
O 0.82 0.20 -2.32
N -0.03 -0.65 0.15
C -2.18 -0.44 1.32
C -1.04 -1.35 0.92
H -0.57 -1.76 1.82
H -3.43 0.68 0.32
N 1.82 0.69 -0.17
H -2.87 -0.98 1.97
O 2.74 1.54 -2.27
H -0.17 -0.56 -0.84
H 2.54 1.15 0.36

### COC(=O)C/C=C/c1cccc(F)c1, C11H11FO2

Rotational constants (GHz): 2.338, 0.215, 0.202

25
C11H11FO2
H -2.31 -1.03 5.03
H 1.44 -1.15 3.00
C 0.39 -0.89 2.98
C 0.94 0.24 -5.13
H 1.59 1.95 -1.56
C -0.39 -1.13 4.10
F 0.18 -1.68 5.18
C -1.74 -0.83 4.14
H -2.03 0.41 1.00
C 1.26 0.90 -1.53
C 0.59 0.64 -2.86
H 1.65 -0.52 0.71
H 0.29 -0.63 -5.12
C -2.32 -0.26 3.01
H -3.37 -0.02 3.01
C 0.34 0.68 -0.38
H 1.79 0.08 -5.79
C -1.56 -0.01 1.87
H 0.37 1.11 -5.44
C -0.19 -0.32 1.85
O -0.60 0.64 -3.05
H 2.16 0.29 -1.46
C 0.66 -0.06 0.68
O 1.50 0.45 -3.83
H -0.63 1.16 -0.44

### C=CC[C@@H](C=C)C[C@H](F)C=C, C10H15F

Rotational constants (GHz): 1.206, 0.703, 0.503

26
C10H15F
H -0.23 2.26 -3.40
H -1.58 1.29 2.31
C -0.16 -0.22 -0.49
H 3.06 0.70 1.32
H -0.82 -1.64 1.75
C 0.46 -0.12 0.90
H -3.20 -1.22 1.65
H 0.00 -0.79 -3.26
C -3.00 -0.18 1.89
C -1.75 0.25 2.07
C -0.32 1.24 -3.71
H 1.70 0.01 -1.55
C 1.74 -0.90 0.98
C -0.53 -0.61 1.97
H 3.83 -0.98 1.24
F 0.81 1.78 -1.29
H -0.75 1.04 -4.68
H 0.69 0.94 1.10
H -1.14 0.25 -0.51
C 0.69 0.42 -1.58
C 0.09 0.24 -2.94
H -3.84 0.48 1.98
H -0.30 -1.28 -0.75
H -0.01 -0.61 2.93
C 2.94 -0.37 1.19
H 1.64 -1.97 0.86